## Isomers (calculated, gas phase, 298.15 K)

### C5H4N2O3 (±1.9 kJ/mol)

{"isomer": "NC(=O)c1coc(C=O)n1", "relative_enthalpy_kj_per_mol": 0.0}
{"isomer": "NC(=O)c1nc(C=O)co1", "relative_enthalpy_kj_per_mol": 3.6}
{"isomer": "O=C(O)c1ccc(O)nn1", "relative_enthalpy_kj_per_mol": 4.8}
{"isomer": "C=Cc1nc([N+](=O)[O-])co1", "relative_enthalpy_kj_per_mol": 353.5}
{"isomer": "C=Cc1coc([N+](=O)[O-])n1", "relative_enthalpy_kj_per_mol": 382.4}

### C7H8N2OS (±2 kJ/mol)

{"isomer": "O=Cc1nc2c([nH]1)CCSC2", "relative_enthalpy_kj_per_mol": 0.0}
{"isomer": "C=Cc1csc(NC(C)=O)n1", "relative_enthalpy_kj_per_mol": 1.5}
{"isomer": "C=Cc1nc(NC(C)=O)cs1", "relative_enthalpy_kj_per_mol": 2.2}
{"isomer": "NC(=O)c1csc(C2CC2)n1", "relative_enthalpy_kj_per_mol": 16.5}
{"isomer": "CSc1ncc(C(C)=O)cn1", "relative_enthalpy_kj_per_mol": 22.2}
{"isomer": "CSc1ccnc(C(C)=O)n1", "relative_enthalpy_kj_per_mol": 25.2}
{"isomer": "NC(=O)c1nc(C2CC2)cs1", "relative_enthalpy_kj_per_mol": 28.5}
{"isomer": "Cc1ncnc(CS)c1C=O", "relative_enthalpy_kj_per_mol": 38.6}
{"isomer": "CSc1ccc(C(C)=O)nn1", "relative_enthalpy_kj_per_mol": 107.0}
{"isomer": "CSc1ncc2c(n1)C[C@@H]2O", "relative_enthalpy_kj_per_mol": 144.6}
{"isomer": "C#Cc1[nH]nc(SC)c1OC", "relative_enthalpy_kj_per_mol": 301.7}
{"isomer": "CCOCC#Cc1nncs1", "relative_enthalpy_kj_per_mol": 305.3}

### C7H5N3O (±0.9 kJ/mol)

{"isomer": "C#Cc1nccnc1/C=N\\O", "relative_enthalpy_kj_per_mol": 0.0}
{"isomer": "C#Cc1nccnc1/C=N/O", "relative_enthalpy_kj_per_mol": 2.9}

### C13H17N5OS (±1.3 kJ/mol)

{"isomer": "N#C[C@@H]1CS[C@@](/N=N/[C@]2(C#N)CC[C@H]3CC[C@H]32)(NO)C1", "relative_enthalpy_kj_per_mol": 0.0}
{"isomer": "N#C[C@@H]1CS[C@@](/N=N/[C@@]2(C#N)CC[C@H]3CC[C@H]32)(NO)C1", "relative_enthalpy_kj_per_mol": 1.7}
{"isomer": "N#C[C@@H]1CS[C@@](/N=N/[C@@]2(C#N)CC[C@H]3CC[C@@H]32)(NO)C1", "relative_enthalpy_kj_per_mol": 86.6}

### C7H9N3O (±0.9 kJ/mol)

{"isomer": "N/C(Cc1ccncc1)=N\\O", "relative_enthalpy_kj_per_mol": 0.0}
{"isomer": "N/C(Cc1ccncc1)=N/O", "relative_enthalpy_kj_per_mol": 18.5}

### C6H12O3Si (±1.9 kJ/mol)

{"isomer": "C=C(C)[SiH2]OCOC(C)=O", "relative_enthalpy_kj_per_mol": 0.0}
{"isomer": "O=C(O)CCO[SiH2]C1CC1", "relative_enthalpy_kj_per_mol": 10.2}
{"isomer": "COC(=O)[SiH2]OCC1CC1", "relative_enthalpy_kj_per_mol": 87.0}

### C15H23N3O3S (±1.3 kJ/mol)

{"isomer": "CC(=O)[C@@H]1CS[C@@H](C[C@@H]2CCC[C@H](Oc3ncno3)C2)N1C", "relative_enthalpy_kj_per_mol": 0.0}
{"isomer": "CC(=O)[C@@H]1CS[C@@H](C[C@H]2CCC[C@@H](Oc3ncno3)C2)N1C", "relative_enthalpy_kj_per_mol": 0.2}
{"isomer": "CC(=O)[C@@H]1CS[C@@H](C[C@@H]2CCC[C@@H](Oc3ncno3)C2)N1C", "relative_enthalpy_kj_per_mol": 2.1}
{"isomer": "CC(=O)[C@@H]1CS[C@@H](C[C@H]2CCC[C@H](Oc3ncno3)C2)N1C", "relative_enthalpy_kj_per_mol": 5.6}

### C6H10FN (±0.8 kJ/mol)

{"isomer": "FCC/N=C/C1CC1", "relative_enthalpy_kj_per_mol": 0.0}
{"isomer": "FCC/N=C\\C1CC1", "relative_enthalpy_kj_per_mol": 11.6}